**Enthalpies of homolysis of CS(=O)(=O)c1ccc(Cl)o1, calculated (isolated molecules, 298.15 K, machine-learned potential, ±0.5 kcal/mol)**

{"bond": "C-H", "radicals_formed": "CS(=O)(=O)c1c[c]c(Cl)o1 + [H]", "enthalpy_of_homolysis_kcal_per_mol": 121.6}
{"bond": "C-H", "radicals_formed": "CS(=O)(=O)c1[c]cc(Cl)o1 + [H]", "enthalpy_of_homolysis_kcal_per_mol": 118.2}
{"bond": "C-H", "radicals_formed": "[CH2]S(=O)(=O)c1ccc(Cl)o1 + [H]", "enthalpy_of_homolysis_kcal_per_mol": 100.5}
{"bond": "C-Cl", "radicals_formed": "CS(=O)(=O)c1cc[c]o1 + [Cl]", "enthalpy_of_homolysis_kcal_per_mol": 97.3}
{"bond": "C-S", "radicals_formed": "C[S](=O)=O + Clc1cc[c]o1", "enthalpy_of_homolysis_kcal_per_mol": 82.9}
{"bond": "C-S", "radicals_formed": "[CH3] + O=[S](=O)c1ccc(Cl)o1", "enthalpy_of_homolysis_kcal_per_mol": 70.0}